**Computed enthalpies of isomers (isolated molecules, 298.15 K, ±1.8 kJ/mol)**

C12H24Si:

| isomer | enthalpy above the lowest of these (kJ/mol) |
| --- | --- |
| C=C(C)[C@H]1CC[C@H]([Si](C)(C)C)CC1 | 34 |
| C[Si](C)(C)[C@@]12CCCC[C@@H]1CCC2 | 0 |

C13H20N2O4S:

| isomer | enthalpy above the lowest of these (kJ/mol) |
| --- | --- |
| CS[C@@]1(NC(C)=O)CCOC[C@H]1OCc1cc(C)on1 | 2 |
| CS[C@@]1(NC(C)=O)CCOC[C@@H]1OCc1cc(C)on1 | 0 |